Electron affinities of radicals (calculated, isolated molecules, 298.15 K, from a machine-learned potential, ±0.02 eV)

| radical | anion | electron affinity (eV) |
| --- | --- | --- |
| C[C](CC(C)(C)C)C(=O)O | C[C-](CC(C)(C)C)C(=O)O | 1.599 |
| C=C[C](OC#N)C(N)=O | C=C[C-](OC#N)C(N)=O | 2.319 |
| CC(CC(C)(C)C)C([O])=O | CC(CC(C)(C)C)C(=O)[O-] | 3.458 |
| C=CC(OC#N)C([NH])=O | C=CC(OC#N)C([NH-])=O | 3.699 |